Computed interaction energies (gas phase, molecules kept rigid in the shapes that they have in contact, zero with the same shapes far apart, from a machine-learned potential, ±0.4 kJ/mol):

CC(=S)C=O and CSC (dimethyl sulfide), C···S

| distance (Å) | interaction energy (kJ/mol) |
| --- | --- |
| 2.84 | -12.7 |
| 3.04 | -21.4 |
| 3.24 | -23.4 |
| 3.44 | -22.2 |
| 3.64 | -19.7 |
| 3.94 | -15.4 |
| 4.24 | -11.6 |
| 4.74 | -7.0 |
| 5.24 | -4.2 |
| 6.24 | -1.7 |
| 7.24 | -0.8 |
| 9.24 | -0.2 |

C=C(C)[N+](=O)[O-] and c1ccncc1 (pyridine), C···N

| distance (Å) | interaction energy (kJ/mol) |
| --- | --- |
| 3.00 | -10.7 |
| 3.20 | -17.3 |
| 3.40 | -18.8 |
| 3.60 | -18.0 |
| 3.80 | -16.2 |
| 4.10 | -13.0 |
| 4.40 | -10.3 |
| 4.90 | -6.9 |
| 5.40 | -4.7 |
| 6.40 | -2.5 |
| 7.40 | -1.5 |
| 9.40 | -0.7 |

C/N=C(/C)Cl and CC=O (acetaldehyde), N···C

| distance (Å) | interaction energy (kJ/mol) |
| --- | --- |
| 2.67 | -8.9 |
| 2.87 | -15.2 |
| 3.07 | -16.7 |
| 3.27 | -15.9 |
| 3.47 | -14.1 |
| 3.77 | -11.0 |
| 4.07 | -8.4 |
| 4.57 | -5.2 |
| 5.07 | -3.3 |
| 6.07 | -1.5 |
| 7.07 | -0.8 |
| 9.07 | -0.3 |

C[C@@H]1CCO1 and F (hydrogen fluoride), O···H

| distance (Å) | interaction energy (kJ/mol) |
| --- | --- |
| 1.22 | -3.0 |
| 1.42 | -43.1 |
| 1.62 | -51.1 |
| 1.82 | -47.2 |
| 2.02 | -39.9 |
| 2.32 | -28.9 |
| 2.62 | -20.5 |
| 3.12 | -11.8 |
| 3.62 | -7.2 |
| 4.62 | -3.2 |
| 5.62 | -1.7 |
| 7.62 | -0.7 |

OC/C=N/CO and Cc1ccccc1 (toluene), C···C

| distance (Å) | interaction energy (kJ/mol) |
| --- | --- |
| 3.00 | -16.8 |
| 3.20 | -30.3 |
| 3.40 | -33.4 |
| 3.60 | -31.6 |
| 3.80 | -28.0 |
| 4.10 | -21.9 |
| 4.40 | -16.7 |
| 4.90 | -10.5 |
| 5.40 | -6.7 |
| 6.40 | -3.0 |
| 7.40 | -1.6 |
| 9.40 | -0.5 |

FC(F)F (fluoroform) and CP (methylphosphine), C···P

| distance (Å) | interaction energy (kJ/mol) |
| --- | --- |
| 3.30 | -5.7 |
| 3.50 | -10.4 |
| 3.70 | -11.5 |
| 3.90 | -10.9 |
| 4.10 | -9.7 |
| 4.40 | -7.7 |
| 4.70 | -5.9 |
| 5.20 | -3.8 |
| 5.70 | -2.5 |
| 6.70 | -1.2 |
| 7.70 | -0.6 |
| 9.70 | -0.3 |